**Bonds broken and formed, computed (isolated molecules, 298.15 K, bond dissociation enthalpies in kJ/mol, ±2 kJ/mol)**

CSCC(C)N + Cl -> CSCC(C)Cl + N; broken C-N in CSCC(C)N 359, Cl-H in Cl 431; formed C-Cl in CSCC(C)Cl 351, N-H in N 449; ΔH 790 - 800 = -10 kJ/mol

CC(=O)c1csc(C(N)=O)n1 + CCl -> CNC(=O)c1nc(C(C)=O)cs1 + Cl; broken N-H in CC(=O)c1csc(C(N)=O)n1 488, C-Cl in CCl 350; formed N-C in CNC(=O)c1nc(C(C)=O)cs1 417, H-Cl in Cl 431; ΔH 838 - 848 = -10 kJ/mol